**Computed electron affinities of radicals (isolated molecules, 298.15 K, ±1.6 kJ/mol)**

radical        anion           electron affinity (kJ/mol)
[C-]#[N+]C[S]  [C-]#[N+]C[S-]  266